## Reaction energies, calculated (gas phase, 298.15 K, machine-learned potential, ±0.6 kcal/mol)

| reaction | reaction enthalpy (kcal/mol) | Gibbs energy of reaction (kcal/mol) | log10 K |
| --- | --- | --- | --- |
| C#CC1OC1CC=C + C (methane) = C#CC1OC1CC + C=C (ethylene) | 4.8 | 4.0 | -2.9 |
| C#CC1OC1CC=C + C=CC=C (1,3-butadiene) = C#CC1OC1CC1CC=CCC1 | -39.8 | -24.8 | 18.2 |
| C#CC1OC1CC=C + Cl (hydrogen chloride) = C#CC1OC1CC(C)Cl | -18.2 | -7.2 | 5.3 |
| C#CC1OC1CC=C + C (methane) = C#CC1OC1C + C=CC (propene) | 2.2 | 0.3 | -0.2 |
| C#CC1OC1CC=C + O (water) = C#CC(O)C(O)CC=C | -22.3 | -11.2 | 8.2 |
| C#CC1OC1CC=C + Br (hydrogen bromide) = C#CC1OC1CC(C)Br | -20.0 | -8.9 | 6.5 |
| C#CC1OC1CC=C + [H][H] (hydrogen) = C=CCC1OC1C=C | -42.8 | -33.8 | 24.8 |
| C#CC1OC1CC=C + O (water) = C#CC1OC1CCCO | -8.8 | 2.5 | -1.8 |
| C#CC1OC1c1ccncc1 + ClCl (chlorine) = C#CC1OC1c1ccnc(Cl)c1 + Cl (hydrogen chloride) | -30.6 | -29.7 | 21.8 |
| C#CC1OC1c1ccncc1 + [H][H] (hydrogen) = C=CC1OC1c1ccncc1 | -43.9 | -35.0 | 25.6 |
| C#CC1OC1c1ccncc1 + O[N+](=O)[O-] (nitric acid) = C#CC1OC1c1ccncc1[N+](=O)[O-] + O (water) | -26.5 | -24.6 | 18.0 |
| C#CC1OC1c1ccncc1 + C (methane) = C#C (acetylene) + CC1OC1c1ccncc1 | 2.6 | 2.6 | -1.9 |
| C#CC1OC1c1ccncc1 + O[N+](=O)[O-] (nitric acid) = C#CC1OC1c1ccnc([N+](=O)[O-])c1 + O (water) | -28.5 | -26.7 | 19.6 |
| C#CC1OC1c1ccncc1 + ClCl (chlorine) = C#CC1OC1c1ccncc1Cl + Cl (hydrogen chloride) | -28.5 | -27.6 | 20.2 |
| C#CC1OC1c1ccncc1 + O (water) = C#CC(O)C(O)c1ccncc1 | -21.0 | -10.2 | 7.5 |
| C#CC1OC1c1ccncc1 + ClCl (chlorine) = C#CC1(Cl)OC1c1ccncc1 + Cl (hydrogen chloride) | -27.8 | -27.0 | 19.8 |
| C#CCC1OC1C(C)C + [H][H] (hydrogen) = C=CCC1OC1C(C)C | -40.3 | -31.5 | 23.1 |
| C#CCC1OC1C(C)C + C (methane) = C#CCC1OC1CC + CC (ethane) | 4.7 | 3.6 | -2.7 |
| C#CCC1OC1C(C)C + ClCl (chlorine) = C#CC(Cl)C1OC1C(C)C + Cl (hydrogen chloride) | -25.6 | -25.1 | 18.4 |
| C#CCC1OC1C(C)C + O (water) = C#CCC(O)C(O)C(C)C | -20.6 | -8.7 | 6.4 |
| C#CCC1OC1C(C)C + C (methane) = C#CC (propyne) + CC(C)C1OC1C | 1.4 | 0.2 | -0.2 |
| C#CCC1OC1C(C)C + ClCl (chlorine) = C#CCC1OC1C(C)CCl + Cl (hydrogen chloride) | -28.5 | -27.8 | 20.4 |
| C#CCC1OC1CO + [H][H] (hydrogen) = C=CCC1OC1CO | -40.6 | -31.8 | 23.3 |
| C#CCC1OC1CO = C#CCC1OC1=C + O (water) | 16.2 | 4.9 | -3.6 |
| C#CCC1OC1CO + C (methane) = C#C (acetylene) + CCC1OC1CO | 5.9 | 6.1 | -4.5 |
| C#CCC1OC1CO + C (methane) = C#CC (propyne) + CC1OC1CO | 0.9 | -0.1 | 0.0 |
| C#CCC1OC1CO = C#CCC1OC1C=O + [H][H] (hydrogen) | 19.8 | 10.9 | -8.0 |
| C#CCC1OC1CO + ClCl (chlorine) = C#CC(Cl)C1OC1CO + Cl (hydrogen chloride) | -25.3 | -24.8 | 18.2 |
| C#CCC1OC1CO + ClCl (chlorine) = C#CCC1OC1(Cl)CO + Cl (hydrogen chloride) | -31.6 | -30.7 | 22.5 |
| C#CCC1OC1CO + O (water) = C#CCC(O)C(O)CO | -24.5 | -12.9 | 9.4 |